Enthalpies of isomers (computed, isolated molecules, 298.15 K)

**C6H3BrF3N (±0.5 kcal/mol)**

isomer: ΔH relative to the lowest isomer listed (kcal/mol)
- FC(F)(F)c1ncccc1Br: 4.9
- FC(F)(F)c1ccncc1Br: 4.4
- FC(F)(F)c1cnccc1Br: 3.8
- FC(F)(F)c1cccnc1Br: 2.9
- FC(F)(F)c1cncc(Br)c1: 2.1
- FC(F)(F)c1cccc(Br)n1: 0.0

**C6H9NO3S (±0.2 kcal/mol)**

- O=C[C@H]1CCCS[C@@H]1[N+](=O)[O-]: 2.0
- O=C[C@H]1CCCS[C@H]1[N+](=O)[O-]: 0.0

**C13H14NO2P (±0.7 kcal/mol)**

- CP(C)c1cc(/C=N/O)cc2c(O)cccc12: 20.0
- CP(C)CC(=O)C(=O)Cc1ccc(C#N)cc1: 0.3
- CP(C)C(=O)CCC(=O)c1ccc(C#N)cc1: 0.0